# Reaction energies, calculated (gas phase, 298.15 K, ±0.03 eV)

reaction,reaction enthalpy (eV),Gibbs energy of reaction (eV)
NCCOC(=O)C(O)S + ClCl -> NC(Cl)COC(=O)C(O)S + Cl,-1.450,-1.408
NCCOC(=O)C(O)S + C -> CCN + COC(=O)C(O)S,0.246,0.146
NCCOC(=O)C(O)S + C -> CC(=O)OCCN + OCS,0.122,-0.006
NCCOC(=O)C(O)S + ClCl -> NCC(Cl)OC(=O)C(O)S + Cl,-1.335,-1.291
NCCOC(=O)C(O)S + O -> NCCO + O=C(O)C(O)S,0.148,0.100
NCCOC(=O)C(O)S -> NCCOC(=O)C(=O)S + [H][H],0.647,0.280
NCCOC(=O)C(O)c1ccccc1 + ClCl -> NCCOC(=O)C(O)c1cccc(Cl)c1 + Cl,-1.258,-1.227
NCCOC(=O)C(O)c1ccccc1 -> NCCOC(=O)C(=O)c1ccccc1 + [H][H],0.912,0.512
NCCOC(=O)C(O)c1ccccc1 + C -> CC(=O)OCCN + OCc1ccccc1,0.273,0.084
NCCOC(=O)C(O)c1ccccc1 + O[N+](=O)[O-] -> NCCOC(=O)C(O)c1ccccc1[N+](=O)[O-] + O,-1.182,-1.095
NCCOC(=O)C(O)c1ccccc1 + ClCl -> NCC(Cl)OC(=O)C(O)c1ccccc1 + Cl,-1.281,-1.249
NCCOC(=O)C(O)c1ccccc1 + O -> NCCO + O=C(O)C(O)c1ccccc1,0.191,0.108
NCCOC(=O)C(O)c1ccccc1 + ClCl -> NCCOC(=O)C(O)c1ccccc1Cl + Cl,-1.199,-1.177
NCCOC(=O)C(O)c1ccccc1 + ClCl -> NCCOC(=O)C(O)(Cl)c1ccccc1 + Cl,-1.303,-1.273
NCOC(=O)C(O)Br -> NCOC(=O)C(=O)Br + [H][H],0.912,0.523
NCOC(=O)C(O)Br + ClCl -> NCOC(=O)C(O)(Cl)Br + Cl,-1.054,-1.028
NCOC(=O)C(O)Br + ClCl -> NC(Cl)OC(=O)C(O)Br + Cl,-1.233,-1.199
NCOC(=O)C(O)Br + O -> NCO + O=C(O)C(O)Br,0.236,0.183
NCOC(=O)C(O)Br + N -> NCOC(=O)C(N)O + Br,0.015,0.033
NCOC(=O)C(O)Br + C -> CC(=O)OCN + OCBr,0.177,0.043
NCOC(=O)C(O)Br + Cl -> NCOC(=O)C(O)Cl + Br,0.088,0.084
NCOC(=O)C(O)Br + C -> CC(O)Br + NCOC=O,0.252,0.155
NCOC(=O)C(O)C(=O)O + CO -> COC(=O)C(O)C(=O)OCN + O,-0.162,-0.133
NCOC(=O)C(O)C(=O)O -> NCOC(=O)CO + O=C=O,-0.358,-0.850
NCOC(=O)C(O)C(=O)O + ClCl -> NC(Cl)OC(=O)C(O)C(=O)O + Cl,-1.208,-1.156
NCOC(=O)C(O)C(=O)O + C -> CC(O)C(=O)OCN + O=CO,0.142,0.054
NCOC(=O)C(O)C(=O)O -> NCOC(=O)C(=O)C(=O)O + [H][H],1.247,0.834
NCOC(=O)C(O)C(=O)O + ClCl -> NCOC(=O)C(O)(Cl)C(=O)O + Cl,-0.965,-0.954
NCOC(=O)C(O)C(=O)O + CN -> CNC(=O)C(O)C(=O)OCN + O,-0.453,-0.422
NCOC(=O)C(O)C(=O)O + C -> CC(=O)O + NCOC(=O)CO,0.036,-0.109
NCOC(=O)C(O)C(F)(F)F -> NCOC(=O)C(=O)C(F)(F)F + [H][H],1.334,0.936
NCOC(=O)C(O)C(F)(F)F + ClCl -> NC(Cl)OC(=O)C(O)C(F)(F)F + Cl,-1.229,-1.189
NCOC(=O)C(O)C(F)(F)F + ClCl -> NCOC(=O)C(O)(Cl)C(F)(F)F + Cl,-1.160,-1.119
NCOC(=O)C(O)C(F)(F)F + C -> CC(O)C(=O)OCN + FC(F)F,0.063,-0.008
NCOC(=O)C(O)C(F)(F)F + O -> NCO + O=C(O)C(O)C(F)(F)F,0.240,0.183
NCOC(=O)C(O)C(F)(F)F + C -> CC(F)(F)F + NCOC(=O)CO,-0.080,-0.168
NCOC(=O)C(O)CN + ClCl -> NCOC(=O)C(O)(Cl)CN + Cl,-1.291,-1.268
NCOC(=O)C(O)CN + ClCl -> NCOC(=O)C(O)C(N)Cl + Cl,-1.384,-1.362
NCOC(=O)C(O)CN + C -> CC(=O)OCN + NCCO,0.277,0.136
NCOC(=O)C(O)CN -> NC=CC(=O)OCN + O,-0.042,-0.553
NCOC(=O)C(O)CN + C -> CCN + NCOC(=O)CO,0.377,0.249
NCOC(=O)C(O)CN + O -> NCC(O)C(=O)O + NCO,0.161,0.131
NCOC(=O)C(O)CN -> NCOC(=O)C(=O)CN + [H][H],1.027,0.595
NCOC(=O)C(O)CO -> C=C(O)C(=O)OCN + O,0.145,-0.316
NCOC(=O)C(O)CO + ClCl -> NCOC(=O)C(O)C(O)Cl + Cl,-1.357,-1.331
NCOC(=O)C(O)CO + ClCl -> NCOC(=O)C(O)(Cl)CO + Cl,-1.253,-1.222
NCOC(=O)C(O)CO + C -> CC(O)C(=O)OCN + CO,0.261,0.171
NCOC(=O)C(O)CO + C -> CC(=O)OCN + OCCO,0.296,0.151
NCOC(=O)C(O)CO -> NCOC(=O)C=CO + O,-0.041,-0.505
NCOC(=O)C(O)CO + O -> NCO + O=C(O)C(O)CO,0.209,0.154
NCOC(=O)C(O)CO -> NCOC(=O)C(O)C=O + [H][H],0.977,0.572
NCOC(=O)C(O)Cc1ccccc1 + C -> CC(=O)OCN + OCCc1ccccc1,0.264,0.096
NCOC(=O)C(O)Cc1ccccc1 -> NCOC(=O)C=Cc1ccccc1 + O,0.332,-0.193
NCOC(=O)C(O)Cc1ccccc1 + ClCl -> NCOC(=O)C(O)Cc1ccc(Cl)cc1 + Cl,-1.240,-1.214
NCOC(=O)C(O)Cc1ccccc1 + O[N+](=O)[O-] -> NCOC(=O)C(O)Cc1ccccc1[N+](=O)[O-] + O,-1.214,-1.132
NCOC(=O)C(O)Cc1ccccc1 -> NCOC(=O)C(=O)Cc1ccccc1 + [H][H],0.974,0.568
NCOC(=O)C(O)Cc1ccccc1 + O -> NCO + O=C(O)C(O)Cc1ccccc1,0.211,0.139
NCOC(=O)C(O)Cc1ccccc1 + C -> CC(O)C(=O)OCN + Cc1ccccc1,0.102,-0.044
NCOC(=O)C(O)Cc1ccccc1 + O[N+](=O)[O-] -> NCOC(=O)C(O)Cc1cccc([N+](=O)[O-])c1 + O,-1.494,-1.380
NCOC(=O)C(O)c1ccccc1 + C -> Cc1ccccc1 + NCOC(=O)CO,0.206,0.057
NCOC(=O)C(O)c1ccccc1 + C -> CC(O)c1ccccc1 + NCOC=O,0.361,0.250
NCOC(=O)C(O)c1ccccc1 + O -> NCO + O=C(O)C(O)c1ccccc1,0.212,0.151
NCOC(=O)C(O)c1ccccc1 + ClCl -> NCOC(=O)C(O)(Cl)c1ccccc1 + Cl,-1.318,-1.275
NCOC(=O)C(O)c1ccccc1 + ClCl -> NC(Cl)OC(=O)C(O)c1ccccc1 + Cl,-1.272,-1.227
NCOC(=O)C(O)c1ccccc1 + O[N+](=O)[O-] -> NCOC(=O)C(O)c1ccccc1[N+](=O)[O-] + O,-1.147,-1.059
NCOC(=O)C(O)c1ccccc1 + ClCl -> NCOC(=O)C(O)c1cccc(Cl)c1 + Cl,-1.274,-1.241
NCOC(=O)C(O)c1ccccc1 + ClCl -> NCOC(=O)C(O)c1ccccc1Cl + Cl,-1.256,-1.220
O=C(O)C(O)C(=O)OCBr + ClCl -> O=C(O)C(O)C(=O)OC(Cl)Br + Cl,-1.031,-1.020
O=C(O)C(O)C(=O)OCBr + C -> CC(=O)OCBr + O=C(O)CO,0.040,-0.128
O=C(O)C(O)C(=O)OCBr + N -> NCOC(=O)C(O)C(=O)O + Br,-0.206,-0.193
O=C(O)C(O)C(=O)OCBr + CO -> COC(=O)C(O)C(=O)OCBr + O,-0.207,-0.173
O=C(O)C(O)C(=O)OCBr + O -> O=C(O)C(O)C(=O)O + OCBr,-0.117,-0.153
O=C(O)C(O)C(=O)OCBr -> O=C(CO)OCBr + O=C=O,-0.418,-0.920
O=C(O)C(O)C(=O)OCBr + C -> CC(=O)O + O=C(CO)OCBr,-0.024,-0.180
O=C(O)C(O)C(=O)OCBr + ClCl -> O=C(O)C(O)(Cl)C(=O)OCBr + Cl,-1.060,-1.023
O=C(O)C(O)C(=O)OCCc1ccccc1 + ClCl -> O=C(O)C(O)C(=O)OCCc1ccccc1Cl + Cl,-1.356,-1.293
O=C(O)C(O)C(=O)OCCc1ccccc1 + O[N+](=O)[O-] -> O=C(O)C(O)C(=O)OCCc1ccccc1[N+](=O)[O-] + O,-1.137,-1.089
O=C(O)C(O)C(=O)OCCc1ccccc1 + C -> CCOC(=O)C(O)C(=O)O + Cc1ccccc1,0.144,-0.035
O=C(O)C(O)C(=O)OCCc1ccccc1 + CN -> CNC(=O)C(O)C(=O)OCCc1ccccc1 + O,-0.493,-0.453
O=C(O)C(O)C(=O)OCCc1ccccc1 + ClCl -> O=C(O)C(O)C(=O)OCC(Cl)c1ccccc1 + Cl,-1.239,-1.241
O=C(O)C(O)C(=O)OCCc1ccccc1 + CO -> COC(=O)C(O)C(=O)OCCc1ccccc1 + O,-0.221,-0.179
O=C(O)C(O)C(=O)OCCc1ccccc1 -> O=C(O)C(=O)C(=O)OCCc1ccccc1 + [H][H],1.262,0.834
O=C(O)C(O)C(=O)OCCc1ccccc1 + C -> CC(O)C(=O)OCCc1ccccc1 + O=CO,0.204,0.085
O=C(O)C(O)C(=O)OCCl + CN -> CNC(=O)C(O)C(=O)OCCl + O,-0.467,-0.444
O=C(O)C(O)C(=O)OCCl + CO -> COC(=O)C(O)C(=O)OCCl + O,-0.237,-0.201
O=C(O)C(O)C(=O)OCCl -> O=C(CO)OCCl + O=C=O,-0.418,-0.917
O=C(O)C(O)C(=O)OCCl + O -> O=C(O)C(O)C(=O)O + OCCl,-0.118,-0.149
O=C(O)C(O)C(=O)OCCl + ClCl -> O=C(O)C(O)C(=O)OC(Cl)Cl + Cl,-1.045,-1.034
O=C(O)C(O)C(=O)OCCl + O -> O=C(O)C(O)C(=O)OCO + Cl,-0.110,-0.068
O=C(O)C(O)C(=O)OCCl -> O=C(O)C(=O)C(=O)OCCl + [H][H],1.251,0.846
O=C(O)C(O)C(=O)OCCl + C -> CC(O)C(=O)OCCl + O=CO,0.133,0.022